Isomers (computed, gas phase, 298.15 K, ±0.2 kcal/mol):

**C13H15FO2**

isomer,ΔH relative to the lowest isomer listed (kcal/mol)
C=C(CO/C=C\COC)c1ccc(F)cc1,0.0
C=C(CO/C=C/COC)c1ccc(F)cc1,0.6

**C3H4O3**

isomer,ΔH relative to the lowest isomer listed (kcal/mol)
O=CC(=O)CO,27.9
O=C[C@@H]1COO1,105.6
pyruvic acid (CC(=O)C(=O)O),0.3
O=C1OC[C@@H]1O,25.6
O=C(O)[C@@H]1CO1,27.9
O=C(O)/C=C\O,0.0

**C7H8O3**

isomer,ΔH relative to the lowest isomer listed (kcal/mol)
CC(=O)/C=C/C=C\C(=O)O,0.8
CC(=O)/C=C\C=C\C(=O)O,2.4
CC(=O)/C=C\C=C/C(=O)O,3.5
CC(=O)/C=C/C=C/C(=O)O,0.0

**C8H16N2O3**

isomer,ΔH relative to the lowest isomer listed (kcal/mol)
C[C@@H]1CC[C@@H]([N+](=O)[O-])[C@H](NO)CC1,0.7
C[C@@H]1CC[C@@H](NO)[C@@H]([N+](=O)[O-])CC1,0.0
C[C@H]1CC[C@@H]([N+](=O)[O-])[C@H](NO)CC1,0.1
C[C@@H]1CC[C@H](NO)[C@H]([N+](=O)[O-])CC1,1.7